Conformers (calculated, isolated molecules, atoms numbered as in the SMILES, hydrogens last, ±0.4 kJ/mol)

O=[N+]([O-])[C@@H]1SCC[C@@H]2C[C@H](Cc3nnsn3)SC[C@@]21F:

conformer: shape, ΔE (kJ/mol)
- 1: O1-N2-C4-S5 50°; C9-C10-C11-C12 -71°; C10-C11-C12-N13 -107°, 0.00
- 2: O1-N2-C4-S5 -134°; C9-C10-C11-C12 56°; C10-C11-C12-N13 -102°, 0.29
- 3: O1-N2-C4-S5 70°; C9-C10-C11-C12 58°; C10-C11-C12-N13 65°, 0.46
- 4: O1-N2-C4-S5 47°; C9-C10-C11-C12 174°; C10-C11-C12-N13 -61°, 0.56
- 5: O1-N2-C4-S5 71°; C9-C10-C11-C12 176°; C10-C11-C12-N13 -54°, 0.74

O=[N+]([O-])[C@@H]1SCC[C@@H]2NCC[C@@]21[N+](=O)[O-]:

- 1: O1-N2-C4-S5 -6°; C11-C12-N13-O14 -174°; N2 on C4 equatorial; N9 on C8 equatorial; C11 on C12 axial; N13 on C12 equatorial, 0.00
- 2: O1-N2-C4-S5 -138°; C11-C12-N13-O14 103°; N2 on C4 axial; N9 on C8 axial; C11 on C12 equatorial; N13 on C12 axial; hydrogen bond N9-H···O3 2.21 Å, 3.00
- 3: O1-N2-C4-S5 13°; C11-C12-N13-O14 -4°; N2 on C4 equatorial; N9 on C8 equatorial; C11 on C12 axial; N13 on C12 equatorial, 9.60
- 4: O1-N2-C4-S5 -148°; C11-C12-N13-O14 -78°, 9.64

O=[N+]([O-])[C@@H]1SCC[C@H]2NCC[C@@]21[N+](=O)[O-]:

- 1: O1-N2-C4-S5 -136°; C11-C12-N13-O14 -82°; N2 on C4 axial; N9 on C8 equatorial; C11 on C12 equatorial; N13 on C12 axial; hydrogen bond N9-H···O15 2.23 Å, 0.00
- 2: O1-N2-C4-S5 42°; C11-C12-N13-O14 100°; N2 on C4 axial; N9 on C8 equatorial; C11 on C12 equatorial; N13 on C12 axial, 13.36
- 3: O1-N2-C4-S5 58°; C11-C12-N13-O14 60°, 19.85

O=[N+]([O-])[C@@H]1SCC[C@H]2NCC[C@]21[N+](=O)[O-]:

- 1: O1-N2-C4-S5 -85°; C11-C12-N13-O14 -97°; N2 on C4 axial; N9 on C8 equatorial; C11 on C12 axial; N13 on C12 equatorial; hydrogen bond N9-H···O14 2.27 Å, 0.00
- 2: O1-N2-C4-S5 109°; C11-C12-N13-O14 90°, 5.61
- 3: O1-N2-C4-S5 109°; C11-C12-N13-O14 90°, 15.60
- 4: O1-N2-C4-S5 85°; C11-C12-N13-O14 61°; N2 on C4 axial; N9 on C8 equatorial; C11 on C12 axial; N13 on C12 equatorial, 16.60
- 5: O1-N2-C4-S5 -161°; C11-C12-N13-O14 67°; N2 on C4 equatorial; N9 on C8 axial; C11 on C12 equatorial; N13 on C12 axial, 22.48

O=[N+]([O-])[C@@H]1SCSC[C@@H]1Nc1ccccc1:

- 1: O1-N2-C4-S5 73°; C8-C9-N10-C11 171°; C9-N10-C11-C12 152°; N2 on C4 axial; N10 on C9 equatorial, 0.00
- 2: O1-N2-C4-S5 88°; C8-C9-N10-C11 70°; C9-N10-C11-C12 25°; N2 on C4 axial; N10 on C9 equatorial, 3.32
- 3: O1-N2-C4-S5 -111°; C8-C9-N10-C11 153°; C9-N10-C11-C12 90°; N2 on C4 axial; N10 on C9 equatorial, 13.38

O=[N+]([O-])[C@@H]1SCSC[C@H]1Nc1ccccc1:

- 1: O1-N2-C4-S5 -156°; C8-C9-N10-C11 -174°; C9-N10-C11-C12 27°; N2 on C4 axial; N10 on C9 axial, 0.00
- 2: O1-N2-C4-S5 177°; C8-C9-N10-C11 -173°; C9-N10-C11-C12 -160°, 21.11
- 3: O1-N2-C4-S5 70°; C8-C9-N10-C11 -87°; C9-N10-C11-C12 135°; N2 on C4 equatorial; N10 on C9 equatorial, 26.31
- 4: O1-N2-C4-S5 -97°; C8-C9-N10-C11 48°; C9-N10-C11-C12 -163°, 32.40